# Conformers, calculated (gas phase, atoms numbered as in the SMILES, hydrogens last, from a machine-learned potential, ±0.1 kcal/mol)

## C[S@](=O)C[C@@H](C(=O)O)S(C)(=O)=O

conformer: shape, energy above the lowest (kcal/mol)
1: C1-S2-C4-C5 176°; S2-C4-C5-C6 -75°; C4-C5-C6-O7 -152°; C5-C6-O8-H19 9°; C4-C5-S9-C10 163°; hydrogen bond O8-H···O3 1.62 Å, 0.00
2: C1-S2-C4-C5 164°; S2-C4-C5-C6 74°; C4-C5-C6-O7 11°; C5-C6-O8-H19 -178°; C4-C5-S9-C10 156°, 0.25
3: C1-S2-C4-C5 167°; S2-C4-C5-C6 72°; C4-C5-C6-O7 -165°; C5-C6-O8-H19 178°; C4-C5-S9-C10 163°, 0.39
4: C1-S2-C4-C5 176°; S2-C4-C5-C6 117°; C4-C5-C6-O7 -17°; C5-C6-O8-H19 -13°; C4-C5-S9-C10 72°; hydrogen bond O8-H···O12 1.75 Å, 0.44
5: C1-S2-C4-C5 83°; S2-C4-C5-C6 78°; C4-C5-C6-O7 -164°; C5-C6-O8-H19 180°; C4-C5-S9-C10 171°, 0.58

## C[S@](=O)C[C@H](C(=O)O)[S@](C)=O

1: C1-S2-C4-C5 169°; S2-C4-C5-C6 -94°; C4-C5-C6-O7 -131°; C5-C6-O8-H18 3°; C4-C5-S9-C10 65°; hydrogen bond O8-H···O3 1.65 Å, 0.00
2: C1-S2-C4-C5 73°; S2-C4-C5-C6 -114°; C4-C5-C6-O7 92°; C5-C6-O8-H18 -8°; C4-C5-S9-C10 -175°; hydrogen bond O8-H···O11 1.67 Å, 1.14
3: C1-S2-C4-C5 162°; S2-C4-C5-C6 -171°; C4-C5-C6-O7 96°; C5-C6-O8-H18 -10°; C4-C5-S9-C10 -180°; hydrogen bond O8-H···O11 1.69 Å, 1.47
4: C1-S2-C4-C5 -170°; S2-C4-C5-C6 79°; C4-C5-C6-O7 8°; C5-C6-O8-H18 8°; C4-C5-S9-C10 -62°; hydrogen bond O8-H···O11 1.73 Å, 1.56
5: C1-S2-C4-C5 166°; S2-C4-C5-C6 -82°; C4-C5-C6-O7 -41°; C5-C6-O8-H18 -180°; C4-C5-S9-C10 59°, 3.11

## C[S@](=O)C[C@@H](C(=O)O)[S@](C)=O

1: C1-S2-C4-C5 74°; S2-C4-C5-C6 97°; C4-C5-C6-O7 116°; C5-C6-O8-H18 -2°; C4-C5-S9-C10 169°; hydrogen bond O8-H···O3 1.70 Å, 0.00
2: C1-S2-C4-C5 174°; S2-C4-C5-C6 84°; C4-C5-C6-O7 -7°; C5-C6-O8-H18 -12°; C4-C5-S9-C10 -71°; hydrogen bond O8-H···O11 1.73 Å, 2.29
3: C1-S2-C4-C5 179°; S2-C4-C5-C6 -79°; C4-C5-C6-O7 -147°; C5-C6-O8-H18 4°; C4-C5-S9-C10 160°; hydrogen bond O8-H···O3 1.63 Å, 3.31

## C[S@@](=O)C[C@H](C(=O)O)[S@](C)=O

1: C1-S2-C4-C5 -74°; S2-C4-C5-C6 -95°; C4-C5-C6-O7 -117°; C5-C6-O8-H18 2°; C4-C5-S9-C10 62°; hydrogen bond O8-H···O3 1.69 Å, 0.00
2: C1-S2-C4-C5 -179°; S2-C4-C5-C6 -111°; C4-C5-C6-O7 17°; C5-C6-O8-H18 14°; C4-C5-S9-C10 -80°; hydrogen bond O8-H···O11 1.69 Å, 3.03
3: C1-S2-C4-C5 -79°; S2-C4-C5-C6 -85°; C4-C5-C6-O7 -31°; C5-C6-O8-H18 180°; C4-C5-S9-C10 61°, 3.67
4: C1-S2-C4-C5 -100°; S2-C4-C5-C6 -163°; C4-C5-C6-O7 93°; C5-C6-O8-H18 -8°; C4-C5-S9-C10 -179°; hydrogen bond O8-H···O11 1.68 Å, 3.69
5: C1-S2-C4-C5 -167°; S2-C4-C5-C6 -149°; C4-C5-C6-O7 97°; C5-C6-O8-H18 -11°; C4-C5-S9-C10 -180°; hydrogen bond O8-H···O11 1.66 Å, 4.29

## C[S@](=O)C[C@H](C(=O)O)[N+](=O)[O-]

1: C1-S2-C4-C5 163°; S2-C4-C5-C6 -100°; C4-C5-C6-O7 -119°; C5-C6-O8-H18 0°; C4-C5-N9-O10 28°; hydrogen bond O8-H···O3 1.67 Å, 0.00
2: C1-S2-C4-C5 172°; S2-C4-C5-C6 -168°; C4-C5-C6-O7 21°; C5-C6-O8-H18 -179°; C4-C5-N9-O10 -127°, 1.24
3: C1-S2-C4-C5 113°; S2-C4-C5-C6 -74°; C4-C5-C6-O7 -19°; C5-C6-O8-H18 179°; C4-C5-N9-O10 -68°, 1.31
4: C1-S2-C4-C5 170°; S2-C4-C5-C6 -169°; C4-C5-C6-O7 -110°; C5-C6-O8-H18 -180°; C4-C5-N9-O10 23°, 1.55

## C[S@](=O)C[C@@H](C(=O)O)[N+](=O)[O-]

1: C1-S2-C4-C5 73°; S2-C4-C5-C6 97°; C4-C5-C6-O7 113°; C5-C6-O8-H18 -1°; C4-C5-N9-O10 154°; hydrogen bond O8-H···O3 1.69 Å, 0.00
2: C1-S2-C4-C5 72°; S2-C4-C5-C6 150°; C4-C5-C6-O7 -29°; C5-C6-O8-H18 179°; C4-C5-N9-O10 -45°, 0.68
3: C1-S2-C4-C5 70°; S2-C4-C5-C6 153°; C4-C5-C6-O7 119°; C5-C6-O8-H18 -179°; C4-C5-N9-O10 -33°, 1.02
4: C1-S2-C4-C5 170°; S2-C4-C5-C6 77°; C4-C5-C6-O7 -5°; C5-C6-O8-H18 -179°; C4-C5-N9-O10 110°, 1.57
5: C1-S2-C4-C5 83°; S2-C4-C5-C6 88°; C4-C5-C6-O7 19°; C5-C6-O8-H18 -179°; C4-C5-N9-O10 68°, 1.75